## Vibrations (computed, isolated molecules, harmonic)

### CN(CO)[C@@]1(OCF)[C@H](NC(=O)CO)C[C@H]1C(N)=O, C10H18FN3O5

Harmonic vibrations (cm^-1): 12, 37, 48, 70, 79, 87, 98, 120, 125, 135, 138, 150, 159, 182, 208, 221, 229, 249, 277, 312, 332, 352, 388, 423, 434, 502, 512, 529, 554, 575, 583, 612, 624, 653, 668, 678, 708, 783, 795, 830, 894, 949, 964, 986, 1005, 1018, 1028, 1040, 1048, 1060, 1096, 1102, 1126, 1129, 1150, 1164, 1168, 1181, 1196, 1213, 1224, 1259, 1268, 1275, 1292, 1300, 1316, 1319, 1356, 1392, 1395, 1418, 1426, 1438, 1445, 1453, 1472, 1490, 1498, 1502, 1519, 1528, 1533, 1579, 1646, 1724, 1748, 3028, 3044, 3054, 3075, 3087, 3091, 3095, 3111, 3123, 3141, 3144, 3147, 3158, 3510, 3612, 3678, 3690, 3871
Zero-point energy: 190.8 kcal/mol
Entropy at 298.15 K (vibrations below 60 cm^-1 counted as 60): 619.4 J/(mol K)
Rotational constants (GHz): 0.493, 0.290, 0.263

### N[C@@H]1CC[C@H]2NCC[C@@H]2C1, C8H16N2

Harmonic vibrations (cm^-1): 52, 130, 170, 236, 267, 290, 336, 364, 396, 459, 504, 517, 606, 654, 790, 812, 841, 864, 879, 903, 936, 942, 978, 1004, 1049, 1058, 1068, 1084, 1118, 1133, 1147, 1152, 1177, 1209, 1238, 1250, 1263, 1273, 1293, 1307, 1317, 1333, 1347, 1353, 1385, 1400, 1413, 1418, 1425, 1448, 1490, 1497, 1502, 1506, 1536, 1655, 2901, 2945, 3014, 3016, 3020, 3027, 3035, 3052, 3066, 3071, 3075, 3083, 3110, 3492, 3542, 3578
Zero-point energy: 151.2 kcal/mol
Entropy at 298.15 K (vibrations below 60 cm^-1 counted as 60): 391.9 J/(mol K)
Rotational constants (GHz): 2.779, 0.930, 0.737

### O=C(O)COCOCCl, C4H7ClO4

Harmonic vibrations (cm^-1): 28, 42, 53, 84, 188, 195, 310, 376, 467, 506, 525, 604, 625, 684, 715, 854, 957, 981, 1015, 1046, 1105, 1172, 1198, 1209, 1292, 1312, 1345, 1363, 1377, 1405, 1438, 1480, 1506, 1531, 1822, 3061, 3079, 3099, 3127, 3146, 3189, 3763
Zero-point energy: 76.2 kcal/mol
Entropy at 298.15 K (vibrations below 60 cm^-1 counted as 60): 416.0 J/(mol K)
Rotational constants (GHz): 4.719, 0.507, 0.487